## Cup cut from germanium, Ge78H82, heated, 1.5 ps at each temperature, calculated

| temperature (K) | bonds left from before heating | pieces | outcome |
| --- | --- | --- | --- |
| 300 | 100% | 1 | holds its shape |
| 700 | 100% | 1 | holds its shape |
| 1100 | 100% | 1 | holds its shape |
| 1600 | 100% | 1 | holds its shape |
| 2200 | 74% | 6 | breaks up |

Pieces at the end of 2200 K: Ge78H75, 2 H2 and 3 H

## Letter cut from silver chloride, Ag19Cl19

Root-mean-square spreads of the atoms along three axes (Å): as cut 5.3 × 3.3 × 1.3, relaxed 3.9 × 2.4 × 1.8

Energy released: 14.0 eV, ±2%

As cut (Å):
Ag (-5.39, -0.00, -0.01); Cl (-5.44, -0.01, 2.69); Ag (-5.39, 0.01, 10.79); Cl (-5.36, -0.00, 13.48); Cl (-5.40, 2.71, 0.01); Ag (-5.41, 2.67, 13.48); Cl (-2.71, 0.01, -0.01); Ag (-2.72, -0.01, 2.69); Cl (-2.72, 0.02, 5.40); Cl (-2.73, 0.01, 10.80); Ag (-2.69, -0.01, 13.46); Ag (-2.64, 2.68, 0.03); Cl (-2.68, 2.71, 2.70); Ag (-2.68, 2.67, 5.38); Cl (-2.69, 2.70, 13.51); Ag (0.01, -0.01, 0.00); Cl (-0.00, 0.02, 2.71); Ag (-0.04, -0.01, 5.39); Cl (0.01, -0.02, 8.08); Ag (0.00, -0.01, 10.78); Cl (-0.02, -0.02, 13.48); Cl (0.03, 2.70, 0.01); Cl (-0.04, 2.71, 5.40); Ag (0.02, 2.69, 8.11); Ag (0.01, 2.72, 13.51); Cl (2.73, 0.01, -0.04); Ag (2.73, 0.01, 2.71); Ag (2.69, 0.01, 8.08); Cl (2.69, -0.01, 10.82); Ag (2.69, -0.01, 13.49); Ag (2.69, 2.68, -0.02); Cl (2.72, 2.71, 8.12); Ag (2.69, 2.72, 10.78); Cl (2.72, 2.70, 13.52); Ag (5.39, 0.01, 0.00); Ag (5.39, 0.03, 10.81); Cl (5.43, 0.01, 13.51); Cl (5.39, 2.71, 0.05)

Relaxed (Å):
Ag (-5.09, 2.87, 2.41); Cl (-5.62, 0.91, 3.66); Ag (-1.45, -1.42, 11.13); Cl (-2.15, -0.48, 13.21); Cl (-4.67, 4.81, 1.15); Ag (-1.89, 1.50, 12.02); Cl (-1.84, -0.31, 1.00); Ag (-3.64, 0.17, 2.48); Cl (-4.17, 0.72, 7.79); Cl (-1.32, -2.64, 9.07); Ag (-2.73, 2.05, 9.15); Ag (-2.34, 4.42, 1.35); Cl (-2.28, 2.91, 3.91); Ag (-3.60, 1.28, 5.42); Cl (-1.68, 3.52, 10.78); Ag (-0.74, 1.80, 1.37); Cl (-2.35, -1.08, 4.84); Ag (-2.10, -0.99, 7.39); Cl (1.51, -1.36, 5.98); Ag (0.94, -1.48, 8.47); Cl (1.18, -0.20, 10.77); Cl (0.04, 4.16, 1.12); Cl (-0.41, 1.21, 7.76); Ag (2.12, 1.02, 5.41); Ag (0.41, 2.09, 10.16); Cl (1.50, 0.96, 2.81); Ag (-0.24, -0.29, 3.98); Ag (3.81, -0.97, 7.62); Cl (3.35, -2.83, 9.08); Ag (3.57, 2.02, 10.91); Ag (-0.63, 2.33, 5.60); Cl (4.60, 1.03, 6.51); Ag (3.25, 2.44, 7.91); Cl (2.39, 3.75, 9.74); Ag (0.94, 3.61, 3.35); Ag (3.93, -1.11, 10.65); Cl (4.95, 0.51, 12.06); Cl (1.72, 3.59, 5.67)

## Pretzel cut from diamond, C100H138, heated, 1.5 ps at each temperature

| temperature (K) | bonds left from before heating | pieces | outcome |
| --- | --- | --- | --- |
| 300 | 100% | 1 | holds its shape |
| 700 | 100% | 1 | holds its shape |
| 1100 | 100% | 1 | holds its shape |
| 1600 | 100% | 1 | holds its shape |
| 2200 | 100% | 1 | holds its shape |